Distorted molecules: calculated forces (kcal/mol/Å, ±0.2) and positions (Å); atoms in the order of the SMILES, hydrogens last

CCSSC[C@H]1CO1:

Energy above the relaxed shape: 4.8 kcal/mol

atom  Fx (kcal/mol/Å)  Fy (kcal/mol/Å)  Fz (kcal/mol/Å)  x (Å)   y (Å)   z (Å)
C1    -28.6            -8.9             51.4             -0.139  -2.643  -1.021
C2    -11.5            -2.6             -15.7            0.752   -1.910  -0.008
S3    -13.3            7.3              -4.8             -0.009  -1.570  1.595
S4    18.8             -1.2             2.0              -1.648  -0.382  1.142
C5    2.7              -8.5             1.9              -0.940  1.311   1.121
C6    34.7             -9.6             44.2             -0.350  1.740   -0.184
C7    -8.0             -25.8            -2.1             0.744   2.712   -0.202
O8    -0.3             9.6              -11.5            1.009   1.301   -0.345
H9    8.2              3.2              -1.1             -1.057  -2.086  -1.238
H10   7.7              10.1             -8.7             -0.495  -3.592  -0.564
H11   16.6             -5.1             -28.5            0.382   -2.854  -1.906
H12   3.2              9.1              1.3              1.114   -0.993  -0.443
H13   5.3              -5.4             2.7              1.615   -2.511  0.247
H14   -2.9             -2.1             -9.2             -0.234  1.417   1.957
H15   -18.7            12.1             7.4              -1.784  1.933   1.316
H16   -22.3            -2.0             -30.0            -0.931  1.606   -1.038
H17   2.9              9.7              21.5             1.134   3.114   0.693
H18   5.5              10.3             -20.7            0.878   3.302   -1.066

CC(=O)OC(=O)C[N+](=O)[O-]:

Energy above the relaxed shape: 75.0 kcal/mol

atom  Fx (kcal/mol/Å)  Fy (kcal/mol/Å)  Fz (kcal/mol/Å)  x (Å)   y (Å)   z (Å)
C1    -36.6            94.7             -187.8           0.737   0.536   2.405
C2    -87.5            -45.3            12.7             -0.103  -0.204  1.232
O3    61.5             93.6             14.7             -0.495  -1.412  1.158
O4    98.2             -25.0            44.8             -0.895  0.697   0.392
C5    124.0            80.1             186.6            -1.333  0.101   -0.840
O6    -273.8           19.7             -87.9            -2.401  0.312   -0.940
C7    48.3             -173.5           -115.6           -0.383  -0.482  -1.560
N8    -8.2             11.0             15.7             0.928   0.039   -1.768
O9    40.7             13.8             -2.6             1.014   0.577   -2.853
O10   5.8              14.6             -24.6            1.740   -0.137  -0.860
H11   -37.3            -22.5            43.4             1.620   1.017   1.767
H12   11.6             -9.4             -0.7             0.059   1.327   2.764
H13   40.9             -91.3            92.6             0.969   -0.157  3.030
H14   16.8             8.9              14.6             -0.850  -0.695  -2.555
H15   -4.4             30.7             -5.9             -0.237  -1.531  -1.130

O/C=C/C=C\C=C/F:

Energy above the relaxed shape: 54.6 kcal/mol

atom  Fx (kcal/mol/Å)  Fy (kcal/mol/Å)  Fz (kcal/mol/Å)  x (Å)   y (Å)   z (Å)
O1    -12.9            77.4             -65.3            2.733   -0.463  2.566
C2    -47.3            56.4             -63.2            1.620   -0.897  1.904
C3    163.2            -68.5            174.3            0.830   -0.215  0.815
C4    -123.5           -41.1            -70.5            -0.257  -0.876  0.460
C5    -46.4            53.4             -25.1            -1.043  -0.478  -0.585
C6    -16.2            -77.4            23.1             -0.804  0.871   -1.260
C7    -71.1            -92.1            -0.6             -1.512  1.295   -2.267
F8    35.9             13.7             33.8             -2.601  0.587   -2.870
H9    7.5              -61.1            45.0             2.861   0.460   2.074
H10   -10.8            -32.2            12.1             1.247   -1.779  2.316
H11   5.4              55.9             -39.5            1.376   0.617   0.585
H12   15.0             4.4              2.8              -0.624  -1.766  0.973
H13   50.8             -2.2             21.4             -2.094  -0.843  -0.907
H14   26.8             17.5             12.0             -0.001  1.490   -1.015
H15   23.7             96.0             -60.3            -1.332  2.025   -2.889